Enthalpies of isomers (computed, isolated molecules, 298.15 K)

C14H23F3N2O3 (±0.3 kcal/mol)

isomer	ΔH relative to the lowest isomer listed (kcal/mol)
CC(=O)N[C@@H]1CC[C@@H]2CCNC[C@@]2(OC(F)(F)F)[C@H](O)CC1	0.0
CC(=O)N[C@@H]1CC[C@H]2CCNC[C@@]2(OC(F)(F)F)[C@@H](O)CC1	0.1
CC(=O)N[C@@H]1CC[C@@H]2CCNC[C@]2(OC(F)(F)F)[C@H](O)CC1	0.8
CC(=O)N[C@@H]1CC[C@H]2CCNC[C@@]2(OC(F)(F)F)[C@H](O)CC1	2.5

C11H22O2Si (±0.2 kcal/mol)

isomer	ΔH relative to the lowest isomer listed (kcal/mol)
CC(C)(C)CC(=O)/C=C(\O)[Si](C)(C)C	0.0
CC(C)(C)CC(=O)/C=C(/O)[Si](C)(C)C	7.7

C9H15NO2 (±0.2 kcal/mol)

isomer	ΔH relative to the lowest isomer listed (kcal/mol)
COC(=O)[C@@H]1N[C@@H]2[C@H]1CC[C@@H]2C	0.0
COC(=O)[C@@H]1N[C@@H]2[C@H]1CC[C@H]2C	0.6
COC(=O)[C@@H]1N[C@@H]2[C@@H]1CC[C@H]2C	26.4
COC(=O)[C@@H]1N[C@@H]2[C@@H]1CC[C@@H]2C	27.3

C14H17NO (±0.7 kcal/mol)

isomer	ΔH relative to the lowest isomer listed (kcal/mol)
N#C[C@@](O)(Cc1ccccc1)CC1CCC1	0.0
Cc1ccc([C@@](O)(C#N)CC2CCC2)cc1	0.0

C7H10 (±0.17 kcal/mol)

isomer	ΔH relative to the lowest isomer listed (kcal/mol)
C=C/C=C/C1CC1	0.0
C=C/C=C\C1CC1	1.7

C4H9N2O2P (±0.4 kcal/mol)

isomer	ΔH relative to the lowest isomer listed (kcal/mol)
CP(C)NC(=O)NC=O	0.0
CP(C)[C@@H]1CN1[N+](=O)[O-]	134.2